Calculated enthalpies of isomers (isolated molecules, 298.15 K, ±0.01 eV)

C12H14F3N

isomer,ΔH relative to the lowest isomer listed (eV)
NC[C@@H]1CC[C@@H]1c1ccc(C(F)(F)F)cc1,0.059
NC[C@@H]1CC[C@H]1c1ccc(C(F)(F)F)cc1,0.000

C6H12O2SSi

isomer,ΔH relative to the lowest isomer listed (eV)
CS(=O)(=O)/C=C\[C@@H]1C[C@H]1[SiH3],0.095
CS(=O)(=O)/C=C/[C@@H]1C[C@@H]1[SiH3],0.052
CS(=O)(=O)/C=C\[C@@H]1C[C@@H]1[SiH3],0.151
CS(=O)(=O)/C=C/[C@@H]1C[C@H]1[SiH3],0.000

C10H9ClN2O3

isomer,ΔH relative to the lowest isomer listed (eV)
O=C1N[C@@H](c2ccc([N+](=O)[O-])cc2)[C@@H]1CCl,0.000
O=C1N[C@@H](c2ccc([N+](=O)[O-])cc2)[C@H]1CCl,0.026

C7H15BFN3O2

isomer,ΔH relative to the lowest isomer listed (eV)
NN[C@@]12[C@@H](B(O)O)CC[C@H]1NC[C@@H]2F,0.732
NN[C@@]12[C@H](F)CN[C@@H]1CC[C@@H]2B(O)O,0.000
NN[C@@]12[C@H](CC[C@H]1B(O)O)NC[C@@H]2F,0.656
NN[C@@]12[C@H](F)CN[C@@H]1CC[C@H]2B(O)O,0.185

C6H6N2O2

isomer,ΔH relative to the lowest isomer listed (eV)
N#CC[C@@H]1NC(=O)[C@@H]1C=O,0.032
N#CC[C@@H]1NC(=O)[C@H]1C=O,0.000

C8H11NO2

isomer,ΔH relative to the lowest isomer listed (eV)
C#CC/C=N/C(=O)CCOC,0.029
C#CC/C=N\C(=O)CCOC,0.000